# Geometry and vibrations, computed (gas phase, Å, at the energy minimum)

## CCc1nnc(CCc2cc(C)ccc2S)o1, C13H16N2OS

33
C13H16N2OS
C 0.3253 2.7549 1.0629
C -1.1920 2.7916 1.2391
C -1.8487 1.6200 0.6144
N -2.6314 1.5805 -0.4088
N -2.9401 0.2257 -0.6103
C -2.3142 -0.4244 0.3085
C -2.1923 -1.8930 0.4813
C -1.1808 -2.4664 -0.5310
C 0.1419 -1.7531 -0.4706
C 0.3941 -0.6986 -1.3468
C 1.5670 0.0510 -1.2953
C 1.8029 1.1721 -2.2673
C 2.5108 -0.2828 -0.3275
C 2.2881 -1.3308 0.5565
C 1.1070 -2.0673 0.4946
S 0.7807 -3.3989 1.6126
O -1.6017 0.3882 1.1314
H 0.7444 1.8439 1.4871
H 0.5888 2.7864 0.0069
H 0.7831 3.6091 1.5581
H -1.4464 2.8118 2.2994
H -1.6181 3.6791 0.7768
H -1.8705 -2.1011 1.5006
H -3.1674 -2.3501 0.3244
H -1.5986 -2.3562 -1.5309
H -1.0573 -3.5341 -0.3413
H -0.3629 -0.4503 -2.0825
H 2.1234 0.7879 -3.2362
H 0.8913 1.7467 -2.4283
H 2.5757 1.8479 -1.9049
H 3.4326 0.2805 -0.2598
H 3.0365 -1.5718 1.2996
H 1.9292 -3.2982 2.2874

Vibrational wavenumbers, cm⁻¹: 23, 34, 49, 64, 71, 94, 104, 112, 152, 163, 204, 234, 260, 277, 303, 315, 358, 377, 420, 446, 449, 474, 544, 598, 628, 635, 697, 725, 735, 740, 751, 796, 818, 884, 908, 932, 948, 963, 976, 981, 988, 1005, 1013, 1033, 1056, 1064, 1086, 1094, 1112, 1157, 1180, 1200, 1222, 1251, 1266, 1288, 1311, 1320, 1340, 1362, 1374, 1415, 1417, 1427, 1442, 1484, 1486, 1495, 1499, 1503, 1507, 1510, 1520, 1616, 1617, 1638, 1652, 2720, 3036, 3047, 3050, 3062, 3074, 3102, 3104, 3116, 3122, 3130, 3132, 3136, 3160, 3170, 3187
Zero-point energy: 168.0 kcal/mol
Entropy at 298.15 K (vibrations below 60 cm^-1 counted as 60): 558.8 J/(mol K)
Rotational constants (GHz): 0.544, 0.380, 0.296

## CCc1nnc(CO)s1, C5H8N2OS

17
C5H8N2OS
C 2.2551 1.9277 -0.3261
C 1.7180 1.1928 0.9001
C 0.4977 0.3929 0.5866
N -0.7016 0.7518 0.9284
N -1.6603 -0.1271 0.4921
C -1.1693 -1.1291 -0.1675
C -2.0577 -2.1975 -0.7311
O -3.3978 -1.9810 -0.3759
S 0.5448 -1.0879 -0.3189
H 3.1290 2.5191 -0.0611
H 2.5438 1.2272 -1.1089
H 1.4969 2.5951 -0.7308
H 1.4325 1.9014 1.6754
H 2.4859 0.5386 1.3131
H -1.9542 -2.2077 -1.8196
H -1.7319 -3.1718 -0.3595
H -3.4308 -1.1446 0.1037

Vibrational wavenumbers, cm⁻¹: 28, 42, 102, 176, 210, 230, 319, 336, 390, 404, 535, 587, 635, 647, 769, 786, 809, 976, 1030, 1058, 1090, 1092, 1122, 1183, 1219, 1269, 1304, 1332, 1360, 1418, 1473, 1487, 1506, 1509, 1510, 1533, 1534, 3024, 3046, 3056, 3062, 3110, 3130, 3136, 3749
Zero-point energy: 83.4 kcal/mol
Entropy at 298.15 K (vibrations below 60 cm^-1 counted as 60): 403.9 J/(mol K)
Rotational constants (GHz): 3.914, 0.788, 0.698